**Computed conformers (gas phase, atoms numbered as in the SMILES, hydrogens last, ±0.4 kJ/mol)**

C=C[C@H](C)C#N

conformer: shape | energy above the lowest (kJ/mol)
1: C1-C2-C3-C4 121° | 0.00
2: C1-C2-C3-C4 -116° | 2.75
3: C1-C2-C3-C4 -2° | 4.31

C=CC[C@H](C#N)C(C)=O

1: C1-C2-C3-C4 113°; C2-C3-C4-C5 60°; C3-C4-C7-C8 113° | 0.00
2: C1-C2-C3-C4 -116°; C2-C3-C4-C5 -60°; C3-C4-C7-C8 169° | 1.55
3: C1-C2-C3-C4 -110°; C2-C3-C4-C5 60°; C3-C4-C7-C8 164° | 1.89
4: C1-C2-C3-C4 114°; C2-C3-C4-C5 -64°; C3-C4-C7-C8 167° | 2.64
5: C1-C2-C3-C4 -105°; C2-C3-C4-C5 66°; C3-C4-C7-C8 117° | 2.81

C=CC[C@H](C#N)C1CCC1

1: C1-C2-C3-C4 -118°; C2-C3-C4-C5 -60°; C3-C4-C7-C8 173° | 0.00
2: C1-C2-C3-C4 -118°; C2-C3-C4-C5 -172°; C3-C4-C7-C8 66° | 0.07
3: C1-C2-C3-C4 -117°; C2-C3-C4-C5 -61°; C3-C4-C7-C8 -68° | 0.73
4: C1-C2-C3-C4 -110°; C2-C3-C4-C5 65°; C3-C4-C7-C8 -62° | 4.20
5: C1-C2-C3-C4 -125°; C2-C3-C4-C5 -173°; C3-C4-C7-C8 179° | 4.62

C=CC[C@H](C#N)CCC#N

1: C1-C2-C3-C4 120°; C2-C3-C4-C5 61°; C3-C4-C7-C8 -176°; C4-C7-C8-C9 62° | 0.00
2: C1-C2-C3-C4 -119°; C2-C3-C4-C5 -171°; C3-C4-C7-C8 -176°; C4-C7-C8-C9 62° | 0.49
3: C1-C2-C3-C4 -115°; C2-C3-C4-C5 -59°; C3-C4-C7-C8 -176°; C4-C7-C8-C9 62° | 1.13
4: C1-C2-C3-C4 124°; C2-C3-C4-C5 66°; C3-C4-C7-C8 -57°; C4-C7-C8-C9 -54° | 2.03
5: C1-C2-C3-C4 -117°; C2-C3-C4-C5 -60°; C3-C4-C7-C8 -179°; C4-C7-C8-C9 177° | 3.97

C=CC[C@H](C#N)CCC(=O)O

1: C1-C2-C3-C4 -123°; C2-C3-C4-C5 -172°; C3-C4-C7-C8 -177°; C4-C7-C8-C9 69°; C7-C8-C9-O10 2° | 0.00
2: C1-C2-C3-C4 -117°; C2-C3-C4-C5 -60°; C3-C4-C7-C8 -179°; C4-C7-C8-C9 178°; C7-C8-C9-O10 1° | 3.91
3: C1-C2-C3-C4 -108°; C2-C3-C4-C5 65°; C3-C4-C7-C8 -175°; C4-C7-C8-C9 -180°; C7-C8-C9-O10 2° | 7.28
4: C1-C2-C3-C4 -117°; C2-C3-C4-C5 -60°; C3-C4-C7-C8 -178°; C4-C7-C8-C9 176°; C7-C8-C9-O10 -103° | 8.83
5: C1-C2-C3-C4 -120°; C2-C3-C4-C5 -172°; C3-C4-C7-C8 -178°; C4-C7-C8-C9 177°; C7-C8-C9-O10 -112° | 9.33